**Electron affinities of radicals, computed (gas phase, 298.15 K, ±0.02 eV)**

radical              anion                 electron affinity (eV)
[CH2]C(=O)OC(=S)CCO  [CH2-]C(=O)OC(=S)CCO  3.053
CC#C[O]              CC#C[O-]              2.003
[N-]=[N+]=C[O]       [N-]=[N+]=C[O-]       0.792
O=C=C([S])CC(=O)O    O=C=C([S-])CC(=O)O    2.601
O=C=C(S)[CH]C(=O)O   O=C=C(S)[CH-]C(=O)O   1.868
CCC([O])C(O)C=O      CCC([O-])C(O)C=O      2.889
CCC(O)[C](O)C=O      CCC(O)[C-](O)C=O      1.761
CCC(O)C([O])C=O      CCC(O)C([O-])C=O      3.053